## Conformers, computed (gas phase, atoms numbered as in the SMILES, hydrogens last, ±0.1 kcal/mol)

### CC#CC[P@@H]O

{"conformer": "1", "shape": "C3-C4-P5-O6 -41°; C4-P5-O6-H13 40°", "delta_e_kcal_per_mol": 0.00}
{"conformer": "2", "shape": "C3-C4-P5-O6 -162°; C4-P5-O6-H13 -131°", "delta_e_kcal_per_mol": 1.99}
{"conformer": "3", "shape": "C3-C4-P5-O6 77°; C4-P5-O6-H13 -119°", "delta_e_kcal_per_mol": 2.49}
{"conformer": "4", "shape": "C3-C4-P5-O6 -50°; C4-P5-O6-H13 -128°", "delta_e_kcal_per_mol": 2.96}
{"conformer": "5", "shape": "C3-C4-P5-O6 -50°; C4-P5-O6-H13 -128°", "delta_e_kcal_per_mol": 2.97}

13
CC#CC[P@@H]O conformer 1, 0.00 kcal/mol
C 1.4650 1.9918 -0.0435
C 0.4977 0.9463 0.2824
C -0.3035 0.1040 0.6138
C -1.2570 -0.9673 0.8587
P -1.1250 -2.2852 -0.4484
O -0.9448 -1.3753 -1.7924
H 2.2654 1.5997 -0.6679
H 1.9107 2.3951 0.8637
H 0.9842 2.8084 -0.5786
H -2.2776 -0.5840 0.8609
H -1.0794 -1.4481 1.8223
H 0.2323 -2.5694 -0.1380
H -0.3681 -0.6160 -1.6331

13
CC#CC[P@@H]O conformer 2, 1.99 kcal/mol
C -2.1284 0.2532 -2.0358
C -1.2783 0.0886 -0.8605
C -0.6018 -0.0533 0.1288
C 0.2964 -0.1870 1.2678
P 1.9758 0.3906 0.7561
O 2.8746 -0.3121 1.9545
H -2.5799 -0.6951 -2.3207
H -1.5510 0.6220 -2.8813
H -2.9275 0.9642 -1.8348
H -0.0409 0.4277 2.1023
H 0.3589 -1.2207 1.6079
H 2.1366 -0.6152 -0.2229
H 3.4655 0.3369 2.3386

13
CC#CC[P@@H]O conformer 3, 2.49 kcal/mol
C -1.5240 -2.3170 0.2180
C -0.6715 -1.2068 -0.1960
C 0.0402 -0.3028 -0.5597
C 0.8783 0.8254 -0.9421
P 0.4869 2.3118 0.0839
O 1.2527 1.9047 1.4873
H -1.8116 -2.2161 1.2628
H -1.0049 -3.2661 0.1000
H -2.4319 -2.3495 -0.3812
H 0.7024 1.1019 -1.9847
H 1.9345 0.5781 -0.8317
H 1.5360 3.0928 -0.4548
H 0.6132 1.8436 2.1982

13
CC#CC[P@@H]O conformer 4, 2.96 kcal/mol
C -0.9330 1.9548 1.5496
C -0.4281 1.1464 0.4444
C -0.0066 0.4816 -0.4695
C 0.4974 -0.3660 -1.5388
P 0.4516 -2.1737 -1.1685
O 1.1789 -2.1985 0.3113
H -0.2343 2.7528 1.7944
H -1.0759 1.3441 2.4392
H -1.8881 2.4083 1.2917
H -0.0910 -0.2353 -2.4512
H 1.5281 -0.1080 -1.7869
H -0.8888 -2.1655 -0.7217
H 1.8897 -2.8410 0.3061

### CC#CC[P@@H]Oc1ccccc1

{"conformer": "1", "shape": "C3-C4-P5-O6 -166°; C4-P5-O6-C7 53°; P5-O6-C7-C8 70°", "delta_e_kcal_per_mol": 0.00}
{"conformer": "2", "shape": "C3-C4-P5-O6 -163°; C4-P5-O6-C7 54°; P5-O6-C7-C8 19°", "delta_e_kcal_per_mol": 0.25}
{"conformer": "3", "shape": "C3-C4-P5-O6 76°; C4-P5-O6-C7 -118°; P5-O6-C7-C8 38°", "delta_e_kcal_per_mol": 0.71}
{"conformer": "4", "shape": "C3-C4-P5-O6 -161°; C4-P5-O6-C7 -102°; P5-O6-C7-C8 25°", "delta_e_kcal_per_mol": 0.71}
{"conformer": "5", "shape": "C3-C4-P5-O6 -165°; C4-P5-O6-C7 -169°; P5-O6-C7-C8 -26°", "delta_e_kcal_per_mol": 0.85}